# Conformers, calculated (gas phase, atoms numbered as in the SMILES, hydrogens last, from a machine-learned potential, ±0.1 kcal/mol)

## COc1cncc(C(F)(F)F)c1

| conformer | shape | ΔE (kcal/mol) |
| --- | --- | --- |
| 1 | C1-O2-C3-C4 -179°; C6-C7-C8-F9 -125° | 0.00 |
| 2 | C1-O2-C3-C4 -1°; C6-C7-C8-F9 -84° | 0.43 |

## OC[C@H]1N[C@@H]1Cc1ccccc1

| conformer | shape | ΔE (kcal/mol) |
| --- | --- | --- |
| 1 | H13-O1-C2-C3 40°; O1-C2-C3-N4 -32°; N4-C5-C6-C7 -40°; C5-C6-C7-C8 -90°; hydrogen bond O1-H···N4 2.15 Å | 0.00 |
| 2 | H13-O1-C2-C3 41°; O1-C2-C3-N4 -32°; N4-C5-C6-C7 -160°; C5-C6-C7-C8 98°; hydrogen bond O1-H···N4 2.16 Å | 1.14 |
| 3 | H13-O1-C2-C3 41°; O1-C2-C3-N4 -33°; N4-C5-C6-C7 74°; C5-C6-C7-C8 -100°; hydrogen bond O1-H···N4 2.16 Å | 1.37 |
| 4 | H13-O1-C2-C3 -55°; O1-C2-C3-N4 69°; N4-C5-C6-C7 -163°; C5-C6-C7-C8 -85° | 1.75 |
| 5 | H13-O1-C2-C3 51°; O1-C2-C3-N4 -157°; N4-C5-C6-C7 -162°; C5-C6-C7-C8 -94° | 2.63 |

## O=C[C@H]1C(=O)N[C@H]1C1CCC1

| conformer | shape | ΔE (kcal/mol) |
| --- | --- | --- |
| 1 | O1-C2-C3-C4 -142°; N6-C7-C8-C9 -61° | 0.00 |
| 2 | O1-C2-C3-C4 -127°; N6-C7-C8-C9 -69° | 0.06 |
| 3 | O1-C2-C3-C4 143°; N6-C7-C8-C9 -79° | 0.47 |
| 4 | O1-C2-C3-C4 -143°; N6-C7-C8-C9 42° | 0.72 |

## O=C[C@H]1C(=O)N[C@@H]1C1CCC1

| conformer | shape | ΔE (kcal/mol) |
| --- | --- | --- |
| 1 | O1-C2-C3-C4 -104°; N6-C7-C8-C9 -49° | 0.00 |
| 2 | O1-C2-C3-C4 -107°; N6-C7-C8-C9 79° | 0.46 |
| 3 | O1-C2-C3-C4 -106°; N6-C7-C8-C9 -163° | 0.82 |
| 4 | O1-C2-C3-C4 -103°; N6-C7-C8-C9 58° | 1.00 |
| 5 | O1-C2-C3-C4 -110°; N6-C7-C8-C9 -63° | 1.21 |

## NS(=O)(=O)c1[nH]c(OC(F)(F)F)c(B(O)O)c1Br

| conformer | shape | ΔE (kcal/mol) |
| --- | --- | --- |
| 1 | H19-N1-S2-O3 126°; N1-S2-C5-N6 -115°; N6-C7-O8-C9 83°; C7-O8-C9-F10 -68°; C7-C13-B14-O15 2° | 0.00 |
| 2 | H19-N1-S2-O3 -179°; N1-S2-C5-N6 -120°; N6-C7-O8-C9 82°; C7-O8-C9-F10 -67°; C7-C13-B14-O15 4° | 3.81 |
| 3 | H19-N1-S2-O3 179°; N1-S2-C5-N6 -121°; N6-C7-O8-C9 -85°; C7-O8-C9-F10 -176°; C7-C13-B14-O15 -177° | 3.88 |
| 4 | H19-N1-S2-O3 151°; N1-S2-C5-N6 -38°; N6-C7-O8-C9 70°; C7-O8-C9-F10 -67°; C7-C13-B14-O15 172° | 4.43 |
| 5 | H19-N1-S2-O3 178°; N1-S2-C5-N6 -119°; N6-C7-O8-C9 0°; C7-O8-C9-F10 180°; C7-C13-B14-O15 3° | 6.14 |

## CP(C)[C@@H]1C=C[C@H](c2ccc(C#N)cc2)C=C1

| conformer | shape | ΔE (kcal/mol) |
| --- | --- | --- |
| 1 | C1-P2-C4-C5 -169°; C6-C7-C8-C9 -62° | 0.00 |
| 2 | C1-P2-C4-C5 78°; C6-C7-C8-C9 -74° | 0.68 |